Calculated electron affinities of radicals (isolated molecules, 298.15 K, from a machine-learned potential, ±2 kJ/mol):

radical,anion,electron affinity (kJ/mol)
O=C1[N]CC1Cc1ccccc1,O=C1[N-]CC1Cc1ccccc1,275
O=C1NC[C]1Cc1ccccc1,O=C1NC[C-]1Cc1ccccc1,167
[CH2]S(=O)(=O)c1ccc2ccc(Br)nc2c1,[CH2-]S(=O)(=O)c1ccc2ccc(Br)nc2c1,259
[O]P(=O)(O)Oc1cccc(B(O)O)c1,O=P([O-])(O)Oc1cccc(B(O)O)c1,453
[O]B(O)c1cccc(OP(=O)(O)O)c1,O=P(O)(O)Oc1cccc(B([O-])O)c1,356
CCC1=C[N]c2cc(NC(C)=O)ccc21,CCc1c[n-]c2cc(NC(C)=O)ccc12,247
CCc1c[nH]c2cc([N]C(C)=O)ccc12,CCc1c[nH]c2cc([N-]C(C)=O)ccc12,238
[CH2]C(=O)Nc1ccc2c(CC)c[nH]c2c1,[CH2-]C(=O)Nc1ccc2c(CC)c[nH]c2c1,177
[CH2]S(=O)(=O)c1coc(C=O)n1,[CH2-]S(=O)(=O)c1coc(C=O)n1,270
C[N]C(=O)Cc1ccncc1,C[N-]C(=O)Cc1ccncc1,289
CNC(=O)[CH]c1ccncc1,CNC(=O)[CH-]c1ccncc1,214
CSC(Cc1nnon1)c1nnccc1C([O])=O,CSC(Cc1nnon1)c1nnccc1C(=O)[O-],432
[C]#CC(O)=CC(=O)CC(C)(C)C,[C-]#CC(O)=CC(=O)CC(C)(C)C,382
C#CC([O])=CC(=O)CC(C)(C)C,C#CC([O-])=CC(=O)CC(C)(C)C,311
C#CC(O)=CC(=O)[CH]C(C)(C)C,C#CC(O)=CC(=O)[CH-]C(C)(C)C,242